Bond dissociation enthalpies (calculated, gas phase, 298.15 K, ±0.03 eV)

N#Cc1ccc(C(Cl)c2ccccc2)cc1

bond  radicals formed                                     bond dissociation enthalpy (eV)
C-Cl  N#Cc1ccc([CH]c2ccccc2)cc1 + chlorine atom ([Cl])    2.812
C-H   N#Cc1ccc([C](Cl)c2ccccc2)cc1 + hydrogen atom ([H])  3.508
C-C   N#Cc1ccc([CH]Cl)cc1 + phenyl radical ([c]1ccccc1)   3.791
C-C   N#Cc1cc[c]cc1 + Cl[CH]c1ccccc1                      3.835
C-H   N#Cc1ccc(C(Cl)c2c[c]ccc2)cc1 + hydrogen atom ([H])  4.900
C-H   N#Cc1ccc(C(Cl)c2[c]cccc2)cc1 + hydrogen atom ([H])  4.904
C-H   N#Cc1ccc(C(Cl)c2cc[c]cc2)cc1 + hydrogen atom ([H])  4.904
C-H   N#Cc1c[c]c(C(Cl)c2ccccc2)cc1 + hydrogen atom ([H])  4.927
C-H   N#Cc1[c]cc(C(Cl)c2ccccc2)cc1 + hydrogen atom ([H])  4.965
C-C   [C]#N + ClC(c1cc[c]cc1)c1ccccc1                     5.805

N#Cc1ccc(C(F)c2ccccc2)cc1

bond  radicals formed                                    bond dissociation enthalpy (eV)
C-H   N#Cc1ccc([C](F)c2ccccc2)cc1 + hydrogen atom ([H])  3.527
C-C   N#Cc1ccc([CH]F)cc1 + phenyl radical ([c]1ccccc1)   3.919
C-C   N#Cc1cc[c]cc1 + F[CH]c1ccccc1                      3.974
C-F   N#Cc1ccc([CH]c2ccccc2)cc1 + fluorine atom ([F])    4.104
C-H   N#Cc1ccc(C(F)c2[c]cccc2)cc1 + hydrogen atom ([H])  4.900
C-H   N#Cc1ccc(C(F)c2c[c]ccc2)cc1 + hydrogen atom ([H])  4.901
C-H   N#Cc1ccc(C(F)c2cc[c]cc2)cc1 + hydrogen atom ([H])  4.901
C-H   N#Cc1c[c]c(C(F)c2ccccc2)cc1 + hydrogen atom ([H])  4.937
C-H   N#Cc1[c]cc(C(F)c2ccccc2)cc1 + hydrogen atom ([H])  4.964
C-C   [C]#N + FC(c1cc[c]cc1)c1ccccc1                     5.811

NC(=O)C(OC(F)(F)F)c1ccccc1

bond  radicals formed                                      bond dissociation enthalpy (eV)
C-C   N[C]=O + FC(F)(F)O[CH]c1ccccc1                       3.179
C-O   NC(=O)[CH]c1ccccc1 + [O]C(F)(F)F                     3.684
C-H   NC(=O)[C](OC(F)(F)F)c1ccccc1 + hydrogen atom ([H])   3.737
C-C   NC(=O)[CH]OC(F)(F)F + phenyl radical ([c]1ccccc1)    4.170
C-N   amino radical ([NH2]) + O=[C]C(OC(F)(F)F)c1ccccc1    4.394
C-O   NC(=O)C([O])c1ccccc1 + F[C](F)F                      4.430
C-H   NC(=O)C(OC(F)(F)F)c1c[c]ccc1 + hydrogen atom ([H])   4.892
C-H   NC(=O)C(OC(F)(F)F)c1cc[c]cc1 + hydrogen atom ([H])   4.902
C-H   NC(=O)C(OC(F)(F)F)c1[c]cccc1 + hydrogen atom ([H])   4.918
N-H   [NH]C(=O)C(OC(F)(F)F)c1ccccc1 + hydrogen atom ([H])  4.976
C-F   NC(=O)C(O[C](F)F)c1ccccc1 + fluorine atom ([F])      5.529